**Deprotonation enthalpies of C#CCC(N)(O)CC, computed (isolated molecules, 298.15 K, ±1.9 kJ/mol)**

ion formed: atom | deprotonation enthalpy (kJ/mol)
C#CCC(N)([O-])CC: O | 1533
[C-]#CCC(N)(O)CC: C | 1552
C#CCC([NH-])(O)CC: N | 1585